A molecule relaxed and distorted: computed positions (Å); atoms in the order of the SMILES, hydrogens last

**C1=C[C@H](C2CC2)[C@H](c2ccncc2)CC1**

572.2 kJ/mol higher:
atom x y z
C1 -2.502 0.331 1.906
C2 -2.180 0.772 0.696
C3 -1.154 0.571 -0.142
C4 -1.006 -0.639 -1.144
C5 -1.847 -0.369 -2.550
C6 -0.377 -0.525 -2.388
C7 0.057 0.546 0.874
C8 1.404 0.262 0.211
C9 2.139 1.398 -0.230
C10 3.398 1.077 -0.982
N11 3.759 -0.105 -1.179
C12 3.131 -1.168 -0.677
C13 2.003 -1.003 0.121
C14 -0.276 -0.614 1.838
C15 -1.419 0.001 2.854
H16 -3.590 0.593 2.333
H17 -3.181 1.056 -0.108
H18 -1.006 1.493 -0.614
H19 -1.228 -1.503 -0.506
H20 -2.423 -1.205 -2.820
H21 -2.194 0.712 -2.643
H22 0.261 0.315 -2.630
H23 -0.026 -1.517 -2.923
H24 0.116 1.375 1.478
H25 1.697 2.233 -0.138
H26 3.962 1.881 -1.370
H27 3.675 -2.043 -0.784
H28 1.515 -2.015 0.509
H29 -0.509 -1.510 1.405
H30 0.732 -0.724 2.633
H31 -1.890 -0.841 3.559
H32 -1.230 0.759 3.426

Relaxed:
atom x y z
C1 -2.547 0.422 1.888
C2 -2.371 0.708 0.597
C3 -1.055 0.580 -0.123
C4 -1.112 -0.567 -1.109
C5 -1.831 -0.353 -2.413
C6 -0.335 -0.503 -2.390
C7 0.098 0.482 0.901
C8 1.422 0.257 0.221
C9 2.136 1.338 -0.292
C10 3.331 1.118 -0.963
N11 3.863 -0.092 -1.153
C12 3.184 -1.124 -0.648
C13 1.980 -1.004 0.036
C14 -0.242 -0.547 1.976
C15 -1.446 -0.073 2.781
H16 -3.529 0.551 2.330
H17 -3.217 1.033 0.002
H18 -0.897 1.492 -0.712
H19 -1.231 -1.548 -0.665
H20 -2.420 -1.164 -2.812
H21 -2.231 0.634 -2.598
H22 0.264 0.381 -2.563
H23 0.092 -1.417 -2.773
H24 0.152 1.458 1.393
H25 1.764 2.347 -0.169
H26 3.889 1.952 -1.369
H27 3.625 -2.102 -0.801
H28 1.489 -1.893 0.408
H29 -0.476 -1.508 1.513
H30 0.617 -0.706 2.630
H31 -1.821 -0.879 3.414
H32 -1.143 0.729 3.463